## Heats of reaction, calculated (gas phase, 298.15 K, ±3 kJ/mol)

reaction	reaction enthalpy (kJ/mol)
NCN1CCC(C(=O)O)C1 + CN -> CNC(=O)C1CCN(CN)C1 + O	-34
NCN1CCC(C(=O)O)C1 + CO -> COC(=O)C1CCN(CN)C1 + O	-20
NCN1CCC(C(F)(F)F)C1 + ClCl -> NCN1CCC(Cl)(C(F)(F)F)C1 + Cl	-108
NCN1CCC(C(F)(F)F)C1 + ClCl -> NC(Cl)N1CCC(C(F)(F)F)C1 + Cl	-156
NCN1CCC(C(N)=O)C1 + O -> N + NCN1CCC(C(=O)O)C1	11
NCN1CCC(C(N)=O)C1 + ClCl -> NCN1CCC(Cl)(C(N)=O)C1 + Cl	-119
NCN1CCC(C2CC2)C1 + ClCl -> NCN1CCC(C2CC2)C1Cl + Cl	-157
NCN1CCC(C2CC2)C1 + [H][H] -> CC(C)C1CCN(CN)C1	-157
NCN1CCC(CO)C1 + ClCl -> NCN1CCC(CO)C1Cl + Cl	-150
NCN1CCC(CO)C1 + ClCl -> NC(Cl)N1CCC(CO)C1 + Cl	-155
NCN1CCC(Cc2ccccc2)C1 + O[N+](=O)[O-] -> NCN1CCC(Cc2ccccc2[N+](=O)[O-])C1 + O	-121
NCN1CCC(Cc2ccccc2)C1 + C -> CC1CCN(CN)C1 + Cc1ccccc1	13
NCN1CCC(O)C1 + ClCl -> NCN1CCC(O)C1Cl + Cl	-151
NCN1CCC(O)C1 -> NCN1C=CCC1 + O	31
NCN1CCC(S)C1 + ClCl -> NCN1CCC(S)C1Cl + Cl	-154
NCN1CCC(S)C1 + ClCl -> NCN1CCC(S)(Cl)C1 + Cl	-119